Electron affinities of radicals (calculated, gas phase, 298.15 K, ±2 kJ/mol)

radical	anion	electron affinity (kJ/mol)
C[N]C1CCNCC1	C[N-]C1CCNCC1	79
CNC1CC[N]CC1	CNC1CC[N-]CC1	83
C[N]C1CCSCC1C	C[N-]C1CCSCC1C	96
C[N]C1CCSc2ccc(OCc3nc[nH]n3)cc21	C[N-]C1CCSc2ccc(OCc3nc[nH]n3)cc21	125
CNC1CCS[C]1C(=O)O	CNC1CCS[C-]1C(=O)O	154
C[N]C1CNC(Cl)C1O	C[N-]C1CNC(Cl)C1O	161
CNC1CNC1[S]	CNC1CNC1[S-]	227
CNC1CNC(Cl)C1[O]	CNC1CNC(Cl)C1[O-]	250
CNC1CCSC1C([O])=O	CNC1CCSC1C(=O)[O-]	339
CNC1CCSc2ccc(OCC3=N[N]C=N3)cc21	CNC1CCSc2ccc(OCc3nc[n-]n3)cc21	376